Conformers (calculated, gas phase, atoms numbered as in the SMILES, hydrogens last, ±0.1 kcal/mol):

**CS(=O)(=O)[N@]1C[C@@H]1B(O)O**

conformer: shape | ΔE (kcal/mol)
- 1: C1-S2-N5-C6 -109°; C6-C7-B8-O9 74°; C7-B8-O9-H17 176°; C7-B8-O10-H18 8°; hydrogen bond O10-H···O4 1.91 Å | 0.00
- 2: C1-S2-N5-C6 161°; C6-C7-B8-O9 -148°; C7-B8-O9-H17 -177°; C7-B8-O10-H18 -15° | 1.70
- 3: C1-S2-N5-C6 161°; C6-C7-B8-O9 -148°; C7-B8-O9-H17 -179°; C7-B8-O10-H18 179° | 3.88
- 4: C1-S2-N5-C6 164°; C6-C7-B8-O9 -156°; C7-B8-O9-H17 0°; C7-B8-O10-H18 -16° | 6.78

**O=C(O[C@H]1CCCN1)[C@H]1CCC[C@@H]2CCN[C@H]21**

- 1: O1-C2-O3-C4 -4°; C2-O3-C4-C5 -178°; O1-C2-C9-C10 -5°; C2 on C9 axial; C14 on C13 equatorial; N16 on C17 equatorial | 0.00
- 2: O1-C2-O3-C4 0°; C2-O3-C4-C5 82°; O1-C2-C9-C10 -126°; C2 on C9 axial; C14 on C13 equatorial; N16 on C17 equatorial; hydrogen bond N16-H···O1 2.23 Å | 1.01
- 3: O1-C2-O3-C4 1°; C2-O3-C4-C5 81°; O1-C2-C9-C10 -133°; C2 on C9 axial; C14 on C13 equatorial; N16 on C17 equatorial; hydrogen bond N16-H···O1 2.19 Å | 1.01
- 4: O1-C2-O3-C4 1°; C2-O3-C4-C5 84°; O1-C2-C9-C10 20°; C2 on C9 axial; C14 on C13 equatorial; N16 on C17 equatorial | 2.17
- 5: O1-C2-O3-C4 -2°; C2-O3-C4-C5 79°; O1-C2-C9-C10 -14°; C2 on C9 axial; C14 on C13 equatorial; N16 on C17 equatorial | 2.29

**O=C(O[C@H]1CCCN1)[C@@H]1CCC[C@H]2CCN[C@@H]21**

- 1: O1-C2-O3-C4 -1°; C2-O3-C4-C5 81°; O1-C2-C9-C10 130°; C2 on C9 axial; C14 on C13 equatorial; N16 on C17 equatorial; hydrogen bond N16-H···O1 2.19 Å | 0.00
- 2: O1-C2-O3-C4 3°; C2-O3-C4-C5 79°; O1-C2-C9-C10 -7°; C2 on C9 axial; C14 on C13 equatorial; N16 on C17 equatorial | 0.11
- 3: O1-C2-O3-C4 -2°; C2-O3-C4-C5 86°; O1-C2-C9-C10 -117°; C2 on C9 axial; C14 on C13 equatorial; N16 on C17 equatorial | 1.74
- 4: O1-C2-O3-C4 -4°; C2-O3-C4-C5 85°; O1-C2-C9-C10 -117°; C2 on C9 axial; C14 on C13 equatorial; N16 on C17 equatorial | 1.76
- 5: O1-C2-O3-C4 -5°; C2-O3-C4-C5 86°; O1-C2-C9-C10 -120°; C2 on C9 axial; C14 on C13 equatorial; N16 on C17 equatorial | 1.78

**O=C(O[C@H]1CCCN1)[C@@H]1CCC[C@@H]2CCN[C@H]21**

- 1: O1-C2-O3-C4 0°; C2-O3-C4-C5 81°; O1-C2-C9-C10 104°; C2 on C9 equatorial; C14 on C13 equatorial; N16 on C17 equatorial | 0.00
- 2: O1-C2-O3-C4 -1°; C2-O3-C4-C5 81°; O1-C2-C9-C10 -70°; C2 on C9 equatorial; C14 on C13 equatorial; N16 on C17 equatorial | 1.12
- 3: O1-C2-O3-C4 1°; C2-O3-C4-C5 84°; O1-C2-C9-C10 -60°; C2 on C9 equatorial; C14 on C13 equatorial; N16 on C17 equatorial | 1.16
- 4: O1-C2-O3-C4 -1°; C2-O3-C4-C5 84°; O1-C2-C9-C10 -27°; C2 on C9 equatorial; C14 on C13 equatorial; N16 on C17 equatorial | 1.64
- 5: O1-C2-O3-C4 1°; C2-O3-C4-C5 177°; O1-C2-C9-C10 77° | 5.88

**C/C=C\c1cccc(SC)c1**

- 1: C2-C3-C4-C5 145°; C7-C8-S9-C10 -179° | 0.00
- 2: C2-C3-C4-C5 -144°; C7-C8-S9-C10 -49° | 0.93
- 3: C2-C3-C4-C5 -141°; C7-C8-S9-C10 -126° | 1.04
- 4: C2-C3-C4-C5 41°; C7-C8-S9-C10 56° | 1.14
- 5: C2-C3-C4-C5 -40°; C7-C8-S9-C10 55° | 1.16

**CS(=O)(=O)[C@]1(CCn2cnnc2)CCC[C@]2(/C=N/O)CCN[C@H]21**

- 1: C1-S2-C5-C6 -167°; S2-C5-C6-C7 -52°; C5-C6-C7-N8 -67°; C6-C7-N8-C9 -61°; C15-C16-C17-N18 -15°; S2 on C5 equatorial; C6 on C5 axial; C17 on C16 axial; C20 on C16 equatorial; N22 on C23 equatorial | 0.00
- 2: C1-S2-C5-C6 67°; S2-C5-C6-C7 76°; C5-C6-C7-N8 -179°; C6-C7-N8-C9 87°; C15-C16-C17-N18 -143°; S2 on C5 equatorial; C6 on C5 axial; C17 on C16 axial; C20 on C16 equatorial; N22 on C23 equatorial | 1.04
- 3: C1-S2-C5-C6 55°; S2-C5-C6-C7 57°; C5-C6-C7-N8 148°; C6-C7-N8-C9 -115°; C15-C16-C17-N18 142°; S2 on C5 equatorial; C6 on C5 axial; C17 on C16 axial; C20 on C16 equatorial; N22 on C23 equatorial; hydrogen bond O19-H···N10 2.23 Å | 1.82
- 4: C1-S2-C5-C6 170°; S2-C5-C6-C7 72°; C5-C6-C7-N8 180°; C6-C7-N8-C9 87°; C15-C16-C17-N18 -146°; S2 on C5 equatorial; C6 on C5 axial; C17 on C16 axial; C20 on C16 equatorial; N22 on C23 equatorial; hydrogen bond N22-H···O4 2.23 Å | 1.92
- 5: C1-S2-C5-C6 -155°; S2-C5-C6-C7 -53°; C5-C6-C7-N8 -175°; C6-C7-N8-C9 89°; C15-C16-C17-N18 -175°; S2 on C5 equatorial; C6 on C5 axial; C17 on C16 axial; C20 on C16 equatorial; N22 on C23 equatorial | 3.17